Bond strengths of CN(CO)C(=O)CC#N (computed, gas phase, 298.15 K, ±0.5 kcal/mol)

bond: radicals formed, bond dissociation enthalpy (kcal/mol)
C-C: [CH2]C(=O)N(C)CO + [C]#N, 115.4
O-H: CN(C[O])C(=O)CC#N + hydrogen atom ([H]), 108.3
C-H: CN([CH]O)C(=O)CC#N + hydrogen atom ([H]), 96.1
C-N: C[N]CO + N#CC[C]=O, 95.3
C-H: [CH2]N(CO)C(=O)CC#N + hydrogen atom ([H]), 95.0
C-N: C[N]C(=O)CC#N + [CH2]O, 92.9
C-O: [CH2]N(C)C(=O)CC#N + hydroxyl radical ([OH]), 92.6
C-H: CN(CO)C(=O)[CH]C#N + hydrogen atom ([H]), 92.2
C-N: methyl radical ([CH3]) + N#CCC(=O)[N]CO, 92.0
C-C: CN([C]=O)CO + [CH2]C#N, 78.4